**Geometry, calculated (isolated molecules, Å, at the energy minimum)**

**CN([C@H]1CCN[C@@H]2CCCC[C@H]2C1)[C@]12CSCO[C@@H]1CCN2, C17H31N3OS**

Rotational constants (GHz): 0.475, 0.181, 0.167

53
C17H31N3OS
H 2.106 -2.522 -1.996
C -1.954 -1.991 0.903
O -1.430 2.513 0.438
C 3.945 0.109 -1.183
C 3.141 -1.096 -3.220
C -2.422 1.649 2.538
N -1.611 -0.580 0.960
H -2.699 2.576 3.036
H -1.422 1.362 2.857
H -0.525 -1.098 -1.394
H -3.416 2.281 0.762
C -3.095 0.321 -0.910
H -0.149 0.767 0.370
C 1.901 0.359 1.864
N 2.390 0.766 0.552
H 1.594 1.271 2.380
H 2.925 -0.158 -3.739
H 2.953 -1.244 0.147
C 1.527 -0.563 -1.327
H 3.392 -1.834 -3.984
H -4.646 0.432 1.103
H 4.580 -1.845 -1.814
C 1.910 -1.540 -2.441
H -4.081 0.777 -1.030
C -0.217 -0.293 0.586
C -3.444 0.509 2.770
H -3.007 -0.286 3.370
H 2.682 -0.115 2.475
H -3.135 -0.687 -1.321
C 0.265 -1.081 -0.641
H -1.156 -2.561 1.380
H 0.136 -0.515 2.702
H -4.345 0.857 3.272
C -1.749 2.742 -0.913
H 0.436 -2.123 -0.346
H -2.687 3.303 -0.978
H 5.194 -0.540 -2.815
C -2.474 1.777 1.032
H -2.074 -2.383 -0.116
H 1.064 -1.624 1.715
S -1.886 1.236 -1.916
H 3.737 1.084 -1.638
H 3.200 1.356 0.677
H -2.878 -2.166 1.445
H 4.783 0.248 -0.494
C 2.713 -0.308 -0.386
C 0.709 -0.592 1.777
H 1.292 0.409 -1.775
H 1.057 -1.666 -3.111
H -0.941 3.319 -1.355
C 4.314 -0.888 -2.272
N -3.816 -0.041 1.439
C -2.690 0.318 0.567

**CN([C@H]1CCN[C@@H]2CCCC[C@H]2C1)[C@@]12CSCO[C@H]1CCN2, C17H31N3OS**

Rotational constants (GHz): 0.476, 0.174, 0.155

53
C17H31N3OS
C -2.668 2.937 -0.204
N -0.592 0.530 1.766
H 0.643 1.799 2.978
C 1.211 1.482 0.285
H 1.534 -1.068 1.019
H -2.211 -0.064 3.683
H 1.141 0.112 2.841
C 2.008 -0.411 -1.820
H -0.636 0.591 -0.310
H 2.904 -0.181 -1.219
H 1.586 -1.143 -3.779
H -2.416 3.461 -1.122
H 1.429 -3.551 -2.881
H 2.735 -2.636 -0.282
N -2.713 0.117 2.825
C 0.273 0.767 2.899
C -2.997 -0.659 0.573
C 0.099 0.437 0.471
C 1.398 1.903 -1.166
H -3.099 2.674 2.706
C -2.886 -1.129 2.042
H 3.114 -0.277 -3.653
H 3.493 -2.715 -3.964
N 1.231 0.795 -2.098
C -2.070 2.467 2.415
H 2.380 2.389 -1.263
H -2.183 -1.049 -0.035
H 2.834 -4.279 -2.119
O -2.531 1.557 -0.443
H 0.250 -1.560 -1.682
H -0.067 -1.689 0.680
H 1.202 -3.475 -0.410
H 4.110 -2.180 -2.410
C 2.306 -3.336 -2.264
C 0.684 -0.976 0.332
S -1.560 3.584 1.079
H -1.423 2.687 3.264
H -3.938 -0.945 0.110
C 3.193 -2.332 -2.988
H -3.784 -1.644 2.379
H -3.700 3.160 0.083
H 0.980 2.380 0.855
C 2.471 -1.002 -3.148
H -0.241 0.530 3.832
H -2.034 -1.802 2.155
H 1.433 1.117 -3.034
H 0.640 2.649 -1.416
H -3.846 1.229 1.072
C 1.142 -1.424 -1.058
C -2.880 0.845 0.722
C -1.958 1.016 1.943
H 2.149 1.083 0.682
C 1.857 -2.769 -0.925

**CN(C1CCNCC1)[C@H](COC(=O)O)c1cnc(C(N)=O)nn1, C13H20N6O4**

Rotational constants (GHz): 0.317, 0.170, 0.125

43
C13H20N6O4
H 6.250 1.051 -2.453
H -3.685 2.373 2.239
H -1.931 0.720 2.701
H -0.123 -0.534 2.794
C -0.073 -2.909 -0.330
N -0.658 -0.791 0.805
C 3.001 0.371 -2.194
C -0.150 1.701 0.812
C -1.181 0.574 0.683
N -1.863 3.197 1.663
H -0.189 0.310 -2.639
H 0.312 1.666 1.800
H 0.644 1.596 0.070
O 4.174 1.857 -3.644
H 0.855 -3.130 0.186
C 0.787 0.094 -2.219
N 5.384 0.652 -2.143
O -2.586 -3.183 -1.211
H -1.241 3.124 -0.374
O -3.206 -4.067 0.740
N 2.124 -1.092 -0.662
C 4.242 1.045 -2.747
H 1.278 -0.563 1.712
O -1.093 -3.535 0.453
H 5.353 -0.027 -1.405
H -2.263 4.124 1.618
C -0.830 3.052 0.647
H -0.052 -3.354 -1.324
C -2.907 2.195 1.498
C 0.919 -0.794 -1.140
C -2.312 0.806 1.682
H -3.376 2.250 0.503
H -1.623 0.641 -0.318
H -2.756 -4.266 1.568
H -3.076 0.042 1.538
C -0.291 -1.403 -0.463
H -1.141 -1.254 -1.129
H 0.403 -2.052 2.089
N 1.829 0.690 -2.759
H -0.104 3.856 0.767
N 3.185 -0.490 -1.200
C 0.286 -0.988 1.894
C -2.313 -3.553 -0.108

**CN(C1CCNCC1)[C@H]1NC[C@@H]2CCC[C@H]2C[C@@H]1O, C15H29N3O**

Rotational constants (GHz): 0.780, 0.200, 0.197

48
C15H29N3O
N 0.100 -1.207 1.215
C -4.089 1.975 0.165
H -2.155 2.085 -1.686
H -3.204 2.320 2.069
H 2.561 -2.516 0.718
C -1.246 2.405 0.236
H -2.505 -1.349 1.552
C -1.816 1.170 0.945
C 2.566 -1.418 0.685
C 4.786 -0.923 -0.245
H -4.043 3.518 -1.160
N -1.715 -0.022 0.077
H -0.044 -2.205 1.126
H 5.148 0.081 -0.466
H -1.719 3.766 -1.360
C -0.324 -0.497 0.019
H 4.007 -0.941 -2.308
H 4.419 -1.535 1.845
H 5.660 -1.568 -0.182
H 3.893 0.094 1.468
C 3.810 -1.389 -1.335
H -1.248 0.980 1.867
C 1.473 -0.917 1.618
H -3.735 0.664 1.847
C 1.301 -1.765 -1.518
C -0.117 -1.237 -1.304
H 1.554 0.170 1.715
H 2.290 0.049 -0.879
H 0.297 0.394 -0.046
H -1.210 0.129 -2.054
H -1.179 3.212 0.969
C -2.606 -1.102 0.490
H 1.630 -1.331 2.616
H -0.239 2.226 -0.139
H -3.640 -0.838 0.286
H 1.345 -2.818 -1.224
H -4.178 1.164 -0.572
H 1.470 -1.738 -2.596
H 3.869 -2.474 -1.456
C -3.255 1.503 1.346
H -5.093 2.233 0.501
C 2.425 -1.036 -0.795
O -0.416 -0.332 -2.356
C 3.966 -0.920 1.068
C -2.134 2.864 -0.910
H -0.806 -2.089 -1.355
N -3.469 3.166 -0.406
H -2.382 -1.996 -0.090